Conformers (computed, gas phase, atoms numbered as in the SMILES, hydrogens last, machine-learned potential, ±0.004 eV):

**CNc1c(Sc2cc[nH]n2)[nH]c(S(N)(=O)=O)c1C(N)=O**

| conformer | shape | relative energy (eV) |
| --- | --- | --- |
| 1 | C1-N2-C3-C4 94°; C3-C4-S5-C6 128°; C4-S5-C6-C7 -121°; N11-C12-S13-N14 -131°; C12-S13-N14-H29 70°; hydrogen bond N14-H···O20 1.93 Å | 0.000 |
| 2 | C1-N2-C3-C4 94°; C3-C4-S5-C6 -90°; C4-S5-C6-C7 149°; N11-C12-S13-N14 -131°; C12-S13-N14-H29 70°; hydrogen bond N14-H···O20 1.93 Å | 0.030 |
| 3 | C1-N2-C3-C4 -88°; C3-C4-S5-C6 -74°; C4-S5-C6-C7 -108°; N11-C12-S13-N14 -125°; C12-S13-N14-H29 153°; hydrogen bond N2-H···N10 2.29 Å; hydrogen bond N14-H···O20 2.03 Å | 0.082 |
| 4 | C1-N2-C3-C4 -88°; C3-C4-S5-C6 -132°; C4-S5-C6-C7 127°; N11-C12-S13-N14 -126°; C12-S13-N14-H29 155°; hydrogen bond N14-H···O20 2.02 Å | 0.133 |
| 5 | C1-N2-C3-C4 95°; C3-C4-S5-C6 -93°; C4-S5-C6-C7 142°; N11-C12-S13-N14 -125°; C12-S13-N14-H29 158°; hydrogen bond N14-H···O20 2.01 Å | 0.136 |

**O=C(N[C@H]1CCC[C@H]2CCCC[C@H]21)C1CCCCC1**

| conformer | shape | relative energy (eV) |
| --- | --- | --- |
| 1 | O1-C2-N3-C4 -7°; C2-N3-C4-C5 159°; O1-C2-C14-C15 71°; N3 on C4 equatorial; C9 on C8 equatorial; C12 on C13 axial; C7 on C8 axial; C4 on C13 equatorial; C2 on C14 equatorial | 0.000 |
| 2 | O1-C2-N3-C4 -4°; C2-N3-C4-C5 160°; O1-C2-C14-C15 -166°; N3 on C4 equatorial; C9 on C8 equatorial; C12 on C13 axial; C7 on C8 axial; C4 on C13 equatorial; C2 on C14 equatorial | 0.034 |
| 3 | O1-C2-N3-C4 -6°; C2-N3-C4-C5 156°; O1-C2-C14-C15 -174°; N3 on C4 equatorial; C9 on C8 equatorial; C12 on C13 axial; C7 on C8 axial; C4 on C13 equatorial; C2 on C14 equatorial | 0.034 |
| 4 | O1-C2-N3-C4 7°; C2-N3-C4-C5 80°; O1-C2-C14-C15 -106°; N3 on C4 equatorial; C9 on C8 equatorial; C12 on C13 axial; C7 on C8 axial; C4 on C13 equatorial; C2 on C14 equatorial | 0.083 |
| 5 | O1-C2-N3-C4 5°; C2-N3-C4-C5 -45°; O1-C2-C14-C15 47°; N3 on C4 equatorial; C9 on C8 equatorial; C12 on C13 axial; C7 on C8 axial; C4 on C13 equatorial; C2 on C14 equatorial | 0.140 |

**O=C(N[C@H]1CCC[C@H]2CCCC[C@@H]21)C1CCCCC1**

| conformer | shape | relative energy (eV) |
| --- | --- | --- |
| 1 | O1-C2-N3-C4 2°; C2-N3-C4-C5 79°; O1-C2-C14-C15 63° | 0.000 |
| 2 | O1-C2-N3-C4 6°; C2-N3-C4-C5 86°; O1-C2-C14-C15 58° | 0.005 |
| 3 | O1-C2-N3-C4 9°; C2-N3-C4-C5 79°; O1-C2-C14-C15 -99° | 0.012 |
| 4 | O1-C2-N3-C4 0°; C2-N3-C4-C5 76°; O1-C2-C14-C15 -72° | 0.036 |
| 5 | O1-C2-N3-C4 1°; C2-N3-C4-C5 80°; O1-C2-C14-C15 -115° | 0.057 |

**O=C(N[C@H]1CCC[C@@H]2CCCC[C@H]21)C1CCCCC1**

| conformer | shape | relative energy (eV) |
| --- | --- | --- |
| 1 | O1-C2-N3-C4 -1°; C2-N3-C4-C5 136°; O1-C2-C14-C15 -45° | 0.000 |
| 2 | O1-C2-N3-C4 6°; C2-N3-C4-C5 76°; O1-C2-C14-C15 -77° | 0.028 |
| 3 | O1-C2-N3-C4 3°; C2-N3-C4-C5 82°; O1-C2-C14-C15 -134° | 0.089 |
| 4 | O1-C2-N3-C4 3°; C2-N3-C4-C5 90°; O1-C2-C14-C15 -52° | 0.098 |
| 5 | O1-C2-N3-C4 5°; C2-N3-C4-C5 90°; O1-C2-C14-C15 -124° | 0.105 |

**O=C(N[C@H]1CCC[C@@H]2CCCC[C@@H]21)C1CCCCC1**

| conformer | shape | relative energy (eV) |
| --- | --- | --- |
| 1 | O1-C2-N3-C4 -4°; C2-N3-C4-C5 126°; O1-C2-C14-C15 75° | 0.000 |
| 2 | O1-C2-N3-C4 3°; C2-N3-C4-C5 84°; O1-C2-C14-C15 -60° | 0.005 |
| 3 | O1-C2-N3-C4 -7°; C2-N3-C4-C5 163°; O1-C2-C14-C15 -22° | 0.039 |
| 4 | O1-C2-N3-C4 0°; C2-N3-C4-C5 122°; O1-C2-C14-C15 -115° | 0.059 |
| 5 | O1-C2-N3-C4 3°; C2-N3-C4-C5 -67°; O1-C2-C14-C15 42° | 0.074 |

**CO/C=C/CCl**

| conformer | shape | relative energy (eV) |
| --- | --- | --- |
| 1 | C1-O2-C3-C4 -1°; C3-C4-C5-Cl6 -113° | 0.000 |
| 2 | C1-O2-C3-C4 0°; C3-C4-C5-Cl6 1° | 0.082 |
| 3 | C1-O2-C3-C4 -169°; C3-C4-C5-Cl6 -111° | 0.101 |
| 4 | C1-O2-C3-C4 174°; C3-C4-C5-Cl6 1° | 0.154 |